# Computed bonds broken and formed (gas phase, 298.15 K, bond dissociation enthalpies in kJ/mol, from a machine-learned potential, ±2 kJ/mol)

CC(=O)Nc1nc(S)cs1 + chlorine (ClCl) -> O=C(CCl)Nc1nc(S)cs1 + hydrogen chloride (Cl); broken C-H in CC(=O)Nc1nc(S)cs1 409.0, Cl-Cl in chlorine (ClCl) 242.0; formed C-Cl in O=C(CCl)Nc1nc(S)cs1 327.8, H-Cl in hydrogen chloride (Cl) 431.1; ΔH 651.0 - 758.9 = -107.9 kJ/mol

CC(=O)Oc1csc(-c2ccccc2)n1 + chlorine (ClCl) -> CC(=O)Oc1csc(Cl)n1 + chlorobenzene (Clc1ccccc1); broken C-C in CC(=O)Oc1csc(-c2ccccc2)n1 504.0, Cl-Cl in chlorine (ClCl) 242.0; formed C-Cl in CC(=O)Oc1csc(Cl)n1 391.4, C-Cl in chlorobenzene (Clc1ccccc1) 405.4; ΔH 746.0 - 796.8 = -50.8 kJ/mol